## Reaction energies, computed (gas phase, 298.15 K, machine-learned potential, ±4 kJ/mol)

reaction	heat of reaction (kJ/mol)
CC(=O)Nc1c[nH]c2cc(C(C)(C)C)ccc12 + C -> CC(=O)Nc1c[nH]c2cc(C)ccc12 + CC(C)C	13.1
CC(=O)Nc1c[nH]c2cc(C(C)(C)C)ccc12 + ClCl -> CC(=O)Nc1c[nH]c2cc(C(C)(C)CCl)ccc12 + Cl	-120.4
CC(=O)Nc1c[nH]c2cc(C(C)(C)C)ccc12 + O[N+](=O)[O-] -> CC(=O)Nc1c([N+](=O)[O-])[nH]c2cc(C(C)(C)C)ccc12 + O	-131.9
CC(=O)Nc1c[nH]c2cc(C(C)(C)C)ccc12 + O -> CC(=O)O + CC(C)(C)c1ccc2c(N)c[nH]c2c1	24.0